## Geometry, calculated (gas phase, Å, at the energy minimum)

28
C9H6ClFN6O3S2
H -1.20 -1.16 -2.08
O 1.27 1.72 1.42
C 3.75 0.08 -1.11
N -1.32 -2.44 0.44
N -1.68 1.24 -0.92
O -3.72 0.53 3.02
C -0.46 -1.74 -0.27
O 1.25 2.35 -1.00
N -0.36 -1.46 -1.61
N -2.93 0.98 -0.42
H 1.59 -1.17 -2.33
C 0.59 -1.17 0.48
H 3.23 -0.57 0.79
N -1.54 1.10 1.28
N 0.57 -1.44 1.77
C 0.83 -0.60 -1.80
C -0.87 1.31 0.12
S 0.88 1.47 0.07
C -3.91 0.60 1.83
S -0.76 -2.38 1.99
C 2.86 -0.28 -0.18
C 1.38 -0.24 -0.38
H -1.16 1.09 2.21
F 3.40 0.48 -2.32
Cl 5.44 0.06 -0.88
C -2.82 0.90 0.89
H -4.90 0.45 1.37
H 0.58 0.29 -2.38

Structure: O=Cc1nnc(S(=O)(=O)[C@]2(/C=C(\F)Cl)CNc3nsnc32)[nH]1

25
C9H16
C 1.58 -2.06 -0.77
H -2.39 3.28 1.41
H 0.54 2.60 0.65
H 1.26 -0.08 -1.61
H -2.10 0.50 -0.98
H -0.60 1.36 -1.28
H -1.74 3.40 -0.22
H -3.18 2.42 0.08
H 3.14 -1.44 -2.06
H 1.70 -3.98 0.16
C -2.21 2.72 0.49
C 1.03 -3.12 0.13
H -0.14 2.49 2.27
H 0.91 -2.75 1.14
C -1.12 0.72 -0.56
C -1.32 1.51 0.74
H 0.05 -3.46 -0.22
C -0.36 -0.55 -0.37
C 0.01 1.94 1.34
H -1.82 0.85 1.46
C 2.75 -2.22 -1.41
C 0.82 -0.82 -0.95
H -0.80 -1.28 0.30
H 3.34 -3.12 -1.29
H 0.66 1.09 1.55

Structure: C=C(C)/C=C/CC(C)C

25
C9H16
H 1.45 1.64 0.84
C 1.41 -0.69 -1.73
H -2.63 1.89 0.97
H -2.66 0.38 3.02
H 2.31 1.24 -1.30
C 1.12 -0.37 -3.17
H -2.26 -1.02 2.03
C -0.98 0.69 1.68
H 1.28 -2.78 -1.94
H -0.20 -0.93 0.48
H 0.22 0.24 -3.25
C 0.19 -0.13 1.12
H -1.22 1.92 -0.09
C 1.16 0.72 0.35
C -1.82 1.29 0.56
C -1.83 -0.18 2.59
H -0.56 1.51 2.28
C 1.47 -1.94 -1.28
C 1.67 0.48 -0.87
H 1.94 0.20 -3.61
H -1.24 -0.60 3.41
H 0.71 -0.61 1.95
H -2.25 0.49 -0.05
H 0.98 -1.28 -3.75
H 1.72 -2.16 -0.25

Structure: C=C(C)/C=C\CC(C)C

29
C12H14N2O
H -5.30 0.95 -1.86
C 3.03 -1.57 2.36
C -4.34 0.71 -1.40
C 2.38 0.13 0.19
H 0.94 2.15 -3.06
H -4.31 1.11 -0.39
C -1.66 0.46 -0.73
C 0.67 0.97 -1.28
C 0.63 -1.90 2.79
H -0.28 -1.32 2.85
O -3.36 1.32 -2.22
H 3.73 -0.74 2.35
H 3.35 -2.31 1.61
H 0.96 -2.16 3.79
C -1.12 1.78 -2.69
C 1.35 -0.45 0.99
H 3.42 0.02 0.45
N 0.07 -0.35 0.68
H -1.48 2.31 -3.56
C -2.06 1.16 -1.84
H 3.09 -2.04 3.34
H -2.35 -0.03 -0.06
C -0.28 0.35 -0.43
N 1.67 -1.12 2.15
C 2.03 0.83 -0.93
H -4.20 -0.37 -1.37
H 0.41 -2.82 2.23
H 2.79 1.28 -1.56
C 0.21 1.68 -2.41

Structure: COc1ccc2ccc(N(C)C)nc2c1

20
C7H9NO3
C -1.14 0.49 1.08
C -0.85 0.62 2.37
O 2.40 0.87 0.69
H -1.26 -0.05 3.12
H -1.80 -0.31 0.76
C 0.51 -1.68 -0.67
H 2.05 -1.73 0.76
H -1.57 -1.55 -1.86
C 0.50 0.71 -0.85
C 1.61 0.21 0.06
H -0.19 1.41 2.72
H 0.61 -0.66 -2.51
H -1.39 1.70 -0.66
O 0.07 -2.81 -0.66
H -0.14 2.27 0.47
H 0.91 1.45 -1.53
C -0.59 1.38 0.01
C 0.04 -0.55 -1.58
N 1.53 -1.18 0.10
O -1.33 -0.61 -1.82

Structure: C=CC[C@H]1C(=O)NC(=O)[C@H]1O